Computed forces (±0.2 kcal/mol/Å), one bond to hydrogen stretched or pressed. Atoms in the order of the SMILES, hydrogens last

molecule                 bond    relaxed length (Å)  length (Å)  force on H, away from its neighbour (kcal/mol/Å)  energy above the relaxed shape (kcal/mol)
COC[C@H](C)OC(=O)CC(F)F  C1–H15  1.085               1.194       -62.2                                             3.7